Computed weakest bonds of unstable molecules (isolated molecules, 298.15 K, ±0.02 eV)

molecule: weakest bond, bond dissociation enthalpy (eV)
O=C(CC=CC[N+](=O)[O-])OO: C-N, 1.980
COOCC(=O)C[N+](=O)[O-]: O-O, 1.732
COOC(=O)CC#N: O-O, 1.640
O=C(O)N([SiH3])[N+](=O)[O-]: N-N, 2.116
OOCC=CS: O-O, 1.965
COOCOc1ccccc1: O-O, 1.666
CC(=O)CC=CCC(=O)OO: O-O, 1.999